Relaxed molecules, calculated positions (bohr). Atoms in the order of the SMILES, hydrogens last

| atom | x (bohr) | y (bohr) | z (bohr) |
| --- | --- | --- | --- |
| C1 | -0.959 | -3.930 | 1.846 |
| S2 | 1.869 | -2.038 | 2.156 |
| C3 | 1.135 | 0.445 | 0.114 |
| C4 | 0.351 | 2.828 | 0.735 |
| N5 | -0.043 | 4.456 | -1.238 |
| C6 | 0.438 | 3.321 | -3.371 |
| S7 | 1.417 | 0.237 | -3.128 |
| H8 | -0.675 | -5.592 | 3.024 |
| H9 | -2.597 | -2.886 | 2.509 |
| H10 | -1.226 | -4.519 | -0.103 |
| H11 | 0.048 | 3.459 | 2.649 |
| H12 | 0.243 | 4.222 | -5.190 |

SMILES: CSc1cncs1


| atom | x (bohr) | y (bohr) | z (bohr) |
| --- | --- | --- | --- |
| O1 | -0.616 | 0.144 | 2.271 |
| C2 | -0.552 | -0.398 | 0.057 |
| O3 | -0.616 | 1.230 | -1.856 |
| C4 | -0.822 | 3.837 | -1.114 |
| C5 | -0.830 | 5.335 | -3.532 |
| O6 | -2.937 | 4.751 | -5.063 |
| O7 | -0.409 | -2.723 | -0.867 |
| C8 | -0.256 | -4.615 | 1.091 |
| B9 | 1.998 | -4.106 | 3.006 |
| O10 | 4.177 | -3.148 | 2.057 |
| O11 | 1.902 | -4.778 | 5.490 |
| H12 | 0.774 | 4.336 | 0.085 |
| H13 | -2.571 | 4.101 | -0.065 |
| H14 | -0.964 | 7.335 | -3.077 |
| H15 | 0.941 | 5.017 | -4.548 |
| H16 | -2.854 | 2.979 | -5.444 |
| H17 | 0.025 | -6.378 | 0.066 |
| H18 | -2.079 | -4.720 | 2.048 |
| H19 | 5.422 | -2.893 | 3.349 |
| H20 | 0.266 | -5.305 | 6.046 |

SMILES: O=C(OCCO)OCB(O)O


| atom | x (bohr) | y (bohr) | z (bohr) |
| --- | --- | --- | --- |
| C1 | 4.189 | 2.970 | -2.487 |
| N2 | 2.043 | 1.976 | -1.079 |
| C3 | 1.372 | 3.647 | 0.998 |
| C4 | -0.058 | 1.617 | -2.727 |
| N5 | -0.189 | -0.705 | -4.203 |
| C6 | -1.993 | -0.322 | -2.106 |
| C7 | -1.918 | -1.834 | 0.250 |
| C8 | 0.228 | -3.040 | 1.186 |
| C9 | 0.059 | -4.382 | 3.436 |
| N10 | -2.052 | -4.615 | 4.798 |
| C11 | -4.105 | -3.469 | 3.884 |
| C12 | -4.132 | -2.086 | 1.655 |
| H13 | 3.808 | 4.861 | -3.263 |
| H14 | 5.823 | 3.091 | -1.246 |
| H15 | 4.635 | 1.708 | -4.049 |
| H16 | 2.994 | 3.870 | 2.241 |
| H17 | 0.794 | 5.530 | 0.335 |
| H18 | -0.174 | 2.823 | 2.075 |
| H19 | -0.690 | 3.287 | -3.761 |
| H20 | 1.209 | -1.866 | -3.579 |
| H21 | -3.893 | 0.053 | -2.768 |
| H22 | 2.021 | -2.910 | 0.223 |
| H23 | 1.716 | -5.319 | 4.186 |
| H24 | -5.817 | -3.671 | 4.985 |
| H25 | -5.868 | -1.215 | 1.016 |

SMILES: CN(C)[C@H]1N[C@H]1c1ccncc1